**Deprotonation enthalpies, calculated (isolated molecules, 298.15 K, ±2 kJ/mol)**

CC(=O)OCOCCN

| ion formed | atom | deprotonation enthalpy (kJ/mol) |
| --- | --- | --- |
| [CH2-]C(=O)OCOCCN | C | 1527 |
| CC(=O)OCOCC[NH-] | N | 1634 |

CC(=O)OCOCCO

| ion formed | atom | deprotonation enthalpy (kJ/mol) |
| --- | --- | --- |
| [CH2-]C(=O)OCOCCO | C | 1516 |
| CC(=O)OCOCC[O-] | O | 1545 |

CC(=O)OCOCN

| ion formed | atom | deprotonation enthalpy (kJ/mol) |
| --- | --- | --- |
| [CH2-]C(=O)OCOCN | C | 1512 |